Bonds broken and formed (calculated, isolated molecules, 298.15 K, bond dissociation enthalpies in kJ/mol, from a machine-learned potential, ±1.8 kJ/mol)

NCN=CCF + [H][H] (hydrogen) → N=CCF + CN (methylamine); broken N-C in NCN=CCF 301.0, H-H in [H][H] (hydrogen) 435.4; formed N-H in N=CCF 383.4, C-H in CN (methylamine) 387.8; ΔH 736.4 - 771.2 = -34.8 kJ/mol